# Computed reaction thermochemistry (gas phase, 298.15 K, ±0.7 kcal/mol)

reaction: heat of reaction (kcal/mol)
- C#CC(O)COP(=O)(O)O -> C#CC=COP(=O)(O)O + O (water): 10.1
- C#CC(O)COP(=O)(O)O + C (methane) -> C#CCO (hydroxymethylacetylene) + CCOP(=O)(O)O: 9.1
- Fc1ccccc1C(F)F + ClCl (chlorine) -> Fc1ccccc1C(F)(F)Cl + Cl (hydrogen chloride): -28.1
- Fc1ccccc1C(F)F + ClCl (chlorine) -> Fc1ccc(Cl)cc1C(F)F + Cl (hydrogen chloride): -27.9
- O=CCC=CC(=O)CC=O + OO (hydrogen peroxide) -> O=CCC(=O)C=CCC(=O)O + O (water): -88.6
- O=CCC=CC(=O)CC=O + Br (hydrogen bromide) -> O=CCC(=O)CC(Br)CC=O: -14.9